Enthalpies of isomers, calculated (isolated molecules, 298.15 K):

C7H7NO2 (±0.8 kJ/mol):

{"isomer": "N#C[C@@H]1C[C@@H]1/C=C\\C(=O)O", "delta_h_relative_to_the_lowest_isomer_listed_kj_per_mol": 0.0}
{"isomer": "N#C[C@@H]1C[C@H]1/C=C\\C(=O)O", "delta_h_relative_to_the_lowest_isomer_listed_kj_per_mol": 2.8}
{"isomer": "N#C[C@@H]1C[C@H]1/C=C/C(=O)O", "delta_h_relative_to_the_lowest_isomer_listed_kj_per_mol": 3.0}
{"isomer": "N#C[C@@H]1C[C@@H]1/C=C/C(=O)O", "delta_h_relative_to_the_lowest_isomer_listed_kj_per_mol": 5.5}

C4H7F2NOS (±1.7 kJ/mol):

{"isomer": "NC(=O)CSCC(F)F", "delta_h_relative_to_the_lowest_isomer_listed_kj_per_mol": 0.0}
{"isomer": "O=C(CS)NCC(F)F", "delta_h_relative_to_the_lowest_isomer_listed_kj_per_mol": 5.0}
{"isomer": "O=CN(CS)CC(F)F", "delta_h_relative_to_the_lowest_isomer_listed_kj_per_mol": 46.3}
{"isomer": "NCOC(=S)CC(F)F", "delta_h_relative_to_the_lowest_isomer_listed_kj_per_mol": 72.9}
{"isomer": "NCC(=S)OCC(F)F", "delta_h_relative_to_the_lowest_isomer_listed_kj_per_mol": 109.4}
{"isomer": "CSC/C(=N\\O)C(F)F", "delta_h_relative_to_the_lowest_isomer_listed_kj_per_mol": 217.2}
{"isomer": "C[S@@](=O)[C@@H]1N[C@H]1C(F)F", "delta_h_relative_to_the_lowest_isomer_listed_kj_per_mol": 222.1}
{"isomer": "CS[C@@H](CC(F)F)N=O", "delta_h_relative_to_the_lowest_isomer_listed_kj_per_mol": 267.0}

C9H12S (±0.8 kJ/mol):

{"isomer": "C#C[C@@H]1C[C@H]2CCCS[C@H]21", "delta_h_relative_to_the_lowest_isomer_listed_kj_per_mol": 0.0}
{"isomer": "C#C[C@@H]1C[C@@H]2CCCS[C@@H]21", "delta_h_relative_to_the_lowest_isomer_listed_kj_per_mol": 16.0}
{"isomer": "C#C[C@@H]1C[C@@H]2CCCS[C@H]21", "delta_h_relative_to_the_lowest_isomer_listed_kj_per_mol": 19.0}
{"isomer": "C#C[C@@H]1C[C@H]2CCCS[C@@H]21", "delta_h_relative_to_the_lowest_isomer_listed_kj_per_mol": 24.9}

C14H10N2 (±1.1 kJ/mol):

{"isomer": "N#Cc1cccc(/C=C/c2ccncc2)c1", "delta_h_relative_to_the_lowest_isomer_listed_kj_per_mol": 0.0}
{"isomer": "N#Cc1cccc(/C=C\\c2ccncc2)c1", "delta_h_relative_to_the_lowest_isomer_listed_kj_per_mol": 12.2}

C8H9N3O2 (±2 kJ/mol):

{"isomer": "CC(=O)Nc1cccc(C(N)=O)n1", "delta_h_relative_to_the_lowest_isomer_listed_kj_per_mol": 0.0}
{"isomer": "CC(=O)Nc1cc(C(N)=O)ccn1", "delta_h_relative_to_the_lowest_isomer_listed_kj_per_mol": 15.8}
{"isomer": "CC(=O)Nc1cnccc1C(N)=O", "delta_h_relative_to_the_lowest_isomer_listed_kj_per_mol": 36.9}
{"isomer": "CC(=O)N[C@@H]1Nc2ccncc2O1", "delta_h_relative_to_the_lowest_isomer_listed_kj_per_mol": 135.0}
{"isomer": "C=Cc1cc(N)nc(C(=O)OC)n1", "delta_h_relative_to_the_lowest_isomer_listed_kj_per_mol": 149.0}
{"isomer": "CC(=O)c1cc(C)c(C(N)=O)nn1", "delta_h_relative_to_the_lowest_isomer_listed_kj_per_mol": 153.3}
{"isomer": "CC(=O)Nc1ccc(C(C)=O)nn1", "delta_h_relative_to_the_lowest_isomer_listed_kj_per_mol": 165.5}
{"isomer": "CC(=O)[C@@H](CO)c1cncn1C#N", "delta_h_relative_to_the_lowest_isomer_listed_kj_per_mol": 242.1}
{"isomer": "COCc1nnc(C#N)c(O)c1C", "delta_h_relative_to_the_lowest_isomer_listed_kj_per_mol": 312.5}
{"isomer": "N=C(N)Cc1ccc([N+](=O)[O-])cc1", "delta_h_relative_to_the_lowest_isomer_listed_kj_per_mol": 376.1}
{"isomer": "O/N=C(\\N=C\\c1cc[nH]c1)[C@@H]1CO1", "delta_h_relative_to_the_lowest_isomer_listed_kj_per_mol": 466.0}
{"isomer": "C/N=N/Cc1ccc([N+](=O)[O-])cc1", "delta_h_relative_to_the_lowest_isomer_listed_kj_per_mol": 523.1}

C16H22N2O3 (±1.3 kJ/mol):

{"isomer": "C/C=C(/CO)[C@@H]1NC[C@@H](C#Cc2ncco2)C[C@H]1CCO", "delta_h_relative_to_the_lowest_isomer_listed_kj_per_mol": 0.0}
{"isomer": "C/C=C(/CO)[C@@H]1NC[C@H](C#Cc2ncco2)C[C@H]1CCO", "delta_h_relative_to_the_lowest_isomer_listed_kj_per_mol": 3.9}
{"isomer": "C/C=C(\\CO)[C@@H]1NC[C@@H](C#Cc2ncco2)C[C@@H]1CCO", "delta_h_relative_to_the_lowest_isomer_listed_kj_per_mol": 5.5}
{"isomer": "C/C=C(/CO)[C@@H]1NC[C@@H](C#Cc2ncco2)C[C@@H]1CCO", "delta_h_relative_to_the_lowest_isomer_listed_kj_per_mol": 17.9}